## Calculated isomers (isolated molecules, 298.15 K)

### C6H6N2O3 (±0.9 kJ/mol)

isomer                 enthalpy above the lowest of these (kJ/mol)
C#CCC(=O)O/N=C/C(N)=O  0.0
C#CCC(=O)O/N=C\C(N)=O  11.7

### C15H20N4O2S (±4 kJ/mol)

isomer                                                    enthalpy above the lowest of these (kJ/mol)
CC(=O)Nc1ccnnc1C(=O)N[C@@H]1CCC[C@@H]2SCC[C@H]21          0.0
CC(=O)Nc1c([C@@H](CN)Sc2ccc(N)cc2)c[nH]c1CO               15.9
O=C(O[C@@H]1SCC[C@H]2CCC[C@@H]3CCN[C@@]321)c1cnncn1       169.9
CS[C@@H]1C[C@H](C#N)[C@@H](C(=O)n2nnc3c2CCCC3)CCO1        183.2
CC(C)/C(=C/n1cccc1NS(=O)(=O)c1ccccn1)CN                   197.0
CCO[C@@]12CC[C@@H](C#N)Sc3[nH]nnc3[C@H]1C[C@@](C)(C=O)C2  220.8
c1cc(Oc2nnc(CCCCC[C@@H]3CCOC3)s2)cnn1                     332.2
C#C[C@@]12CCC[C@H]1[C@H](CC(=O)c1nn[nH]n1)[C@@H](CCO)CS2  374.8